## Calculated geometry (isolated molecules, Å, at the energy minimum)

21
C7H8F4O2
H -0.5990 -0.6637 1.3004
C 0.6153 -0.6402 -0.5104
C 1.6804 0.3141 -1.0211
H 1.1315 -1.5002 -0.0847
C -0.4033 -1.0212 -1.5989
H -0.4810 -2.0949 -1.7455
H -2.4002 -0.1685 -1.9623
O 1.6165 0.8896 -2.0796
C 1.0798 0.7360 2.4034
C -0.2346 0.0628 0.5769
C -1.3932 0.6639 -0.1957
O 0.4660 1.1091 1.2743
F 0.2268 0.2989 3.3329
F 1.7306 1.7744 2.8887
H -2.2242 0.9648 0.4363
H -0.1099 -0.5588 -2.5398
F 1.9606 -0.2570 2.1999
F -2.4235 -1.4408 -0.4135
H 2.5417 0.4651 -0.3537
H -1.0349 1.5254 -0.7623
C -1.7454 -0.4587 -1.1453
SMILES: O=C[C@@H]1C[C@@H](F)C[C@@H]1OC(F)(F)F